# Reaction energies (calculated, isolated molecules, 298.15 K, machine-learned potential, ±3 kJ/mol)

reaction: type; heat of reaction (kJ/mol); ΔG (kJ/mol)
- CC(C)(C)C1CC(S)C1 + [H][H] -> CC(CCS)C(C)(C)C: opening of the four-membered ring with hydrogen; -121.2; -90.5
- CC(C)(C)C1CC(S)C1 + C -> CC + CC(C)C1CC(S)C1: exchange of groups with methane; 17.2; 11.5
- CC(C)(C)C1CC(S)C1 + ClCl -> CC(C)(C)C1(Cl)CC(S)C1 + Cl: chlorination of a saturated carbon; -131.0; -126.6
- CC(C)(C)C1CC(S)C1 + ClCl -> CC(C)(CCl)C1CC(S)C1 + Cl: chlorination of a saturated carbon; -120.0; -117.0
- CC(C)(C)C1CC(S)C1 + [H][H] -> CC(S)CCC(C)(C)C: opening of the four-membered ring with hydrogen; -134.8; -103.9
- C=CCCC(C)C1CC1 + ClCl -> C=CCCC(CCl)C1CC1 + Cl: chlorination of a saturated carbon; -120.8; -119.3
- C=CCCC(C)C1CC1 + Br -> CC(Br)CCC(C)C1CC1: addition of hydrogen bromide to the C=C bond; -83.5; -36.0
- C=CCCC(C)C1CC1 + Br -> CC(CCCCBr)C1CC1: addition of hydrogen bromide to the C=C bond; -70.4; -25.5
- C=CCCC(C)C1CC1 + ClCl -> C=CCCC(C)(Cl)C1CC1 + Cl: chlorination of a saturated carbon; -137.3; -133.4
- C=CCCC(C)C1CC1 + Cl -> CC(CCCCCl)C1CC1: addition of hydrogen chloride to the C=C bond; -60.6; -14.9
- C=CCCC(C)C1CC1 + [H][H] -> CCCCC(C)C1CC1: hydrogenation of the C=C bond; -124.8; -89.8
- C=CCCC(C)C1CC1 + BrBr -> CC(CCC(Br)CBr)C1CC1: addition of bromine to the C=C bond; -127.7; -76.9
- C=CCCC(C)C1CC1 + C=CC=C -> CC(CCC1CC=CCC1)C1CC1: Diels-Alder reaction with 1,3-butadiene; -164.2; -100.6
- Sc1cc(Cl)[nH]n1 + O[N+](=O)[O-] -> O=[N+]([O-])c1c(S)n[nH]c1Cl + O: nitration of the aromatic ring with nitric acid; -103.4; -95.4
- Sc1cc(Cl)[nH]n1 + ClCl -> Sc1n[nH]c(Cl)c1Cl + Cl: chlorination of the aromatic ring; -105.4; -104.2